## Isomers, calculated (isolated molecules, 298.15 K)

### C6H4O3 (±0.4 kcal/mol)

isomer: ΔH relative to the lowest isomer listed (kcal/mol)
- C=CC1=CC(=O)OC1=O: 0.0
- O=C1C=CC(=O)C(O)=C1: 6.8
- O=Cc1ccc(C=O)o1: 19.2
- O=Cc1cc(=O)cco1: 19.4
- O=Cc1cocc1C=O: 21.1
- C#C[C@@H]1CC(=O)OC1=O: 21.4
- O=CC(=O)c1ccco1: 22.3
- C#CC(=O)CC(=O)C=O: 55.1
- C#CC(=O)C(=O)C(C)=O: 56.5
- CC#CC(=O)C(=O)C=O: 58.6
- C#CCC(=O)C(=O)C=O: 60.6
- C#CC(=O)C(=O)[C@@H]1CO1: 81.0

### C14H23F2N3OS (±0.3 kcal/mol)

- O=C(N[C@@H]1CCCS1)N1CCCC[C@@H]2CCN[C@@]21C(F)F: 0.0
- O=C(N[C@@H]1CCCS1)N1CCCC[C@H]2CCN[C@]21C(F)F: 0.6
- O=C(N[C@@H]1CCCS1)N1CCCC[C@@H]2CCN[C@]21C(F)F: 2.5
- O=C(N[C@@H]1CCCS1)N1CCCC[C@H]2CCN[C@@]21C(F)F: 2.8

### C4H6ClNO3 (±0.19 kcal/mol)

- O=[N+]([O-])[C@@H]1CC[C@@H](Cl)O1: 0.0
- O=[N+]([O-])[C@@H]1CC[C@H](Cl)O1: 2.4

### C6H11F2N (±0.19 kcal/mol)

- CC(C)[C@@H]1C[N@@]1C(F)F: 0.0
- CC(C)[C@@H]1C[N@]1C(F)F: 3.9